# Proton affinities, calculated (isolated molecules, 298.15 K, ±0.5 kcal/mol)

## Sc1cc(C2CCC2)no1

ion formed: atom, proton affinity (kcal/mol)
Sc1cc(C2CCC2)[nH+]o1: N, 214.2
[SH2+]c1cc(C2CCC2)no1: S, 177.3

## CC(=O)NN1CCC(F)CC1=O

CC(=O)NN1CCC(F)CC1=[OH+]: O, 215.6
CC(=[OH+])NN1CCC(F)CC1=O: O, 211.0

## CC(C)c1cc(O)cc(C(N)=O)c1

CC(C)c1cc(O)cc(C(N)=[OH+])c1: O, 215.9
CC(C)c1cc([OH2+])cc(C(N)=O)c1: O, 179.4

## CCC1COC(N(C)C)C1

CCC1COC([NH+](C)C)C1: N, 231.2

## CCC(=O)N(C)CBr

CCC(=[OH+])N(C)CBr: O, 211.4

## COc1ccc2ccc(-c3ccccc3)cc2n1

COc1ccc2ccc(-c3ccccc3)cc2[nH+]1: N, 229.8
C[OH+]c1ccc2ccc(-c3ccccc3)cc2n1: O, 189.8

## CC(C)c1nc(N)cs1

CC(C)c1[nH+]c(N)cs1: N, 224.1
CC(C)c1nc([NH3+])cs1: N, 210.2

## C=C(C)C(C)N

C=C(C)C(C)[NH3+]: N, 221.0